# Bonds broken and formed (computed, isolated molecules, 298.15 K, bond dissociation enthalpies in kJ/mol, ±3 kJ/mol)

C=C(C#CC)COC=CS(C)(=O)=O + ClCl -> Cl + C=C(C#CC)COC=CS(=O)(=O)CCl; broken H-C in C=C(C#CC)COC=CS(C)(=O)=O 434.9, Cl-Cl in ClCl 242.0; formed H-Cl in Cl 431.1, C-Cl in C=C(C#CC)COC=CS(=O)(=O)CCl 346.2; ΔH 676.9 - 777.3 = -100.4 kJ/mol

FC(F)(F)c1ccc(-c2ccon2)cc1 + S -> Sc1ccon1 + FC(F)(F)c1ccccc1; broken C-C in FC(F)(F)c1ccc(-c2ccon2)cc1 516.5, S-H in S 380.5; formed C-S in Sc1ccon1 384.8, C-H in FC(F)(F)c1ccccc1 473.1; ΔH 897.0 - 857.9 = 39.1 kJ/mol